Conformers, computed (isolated molecules, atoms numbered as in the SMILES, hydrogens last, ±0.4 kJ/mol):

C/N=C(/O)CO:

| conformer | shape | relative energy (kJ/mol) |
| --- | --- | --- |
| 1 | N2-C3-O4-H10 -1°; N2-C3-C5-O6 149°; C3-C5-O6-H13 41° | 0.0 |
| 2 | N2-C3-O4-H10 0°; N2-C3-C5-O6 163°; C3-C5-O6-H13 30° | 0.2 |
| 3 | N2-C3-O4-H10 -1°; N2-C3-C5-O6 -63°; C3-C5-O6-H13 -64° | 3.9 |
| 4 | N2-C3-O4-H10 0°; N2-C3-C5-O6 68°; C3-C5-O6-H13 -61° | 6.9 |
| 5 | N2-C3-O4-H10 -180°; N2-C3-C5-O6 180°; C3-C5-O6-H13 -179°; hydrogen bond O4-H···O6 1.91 Å | 13.7 |

C/N=C(\O)CO:

| conformer | shape | relative energy (kJ/mol) |
| --- | --- | --- |
| 1 | N2-C3-O4-H10 -1°; N2-C3-C5-O6 0°; C3-C5-O6-H13 0°; hydrogen bond O6-H···N2 2.03 Å | 0.0 |
| 2 | N2-C3-O4-H10 -174°; N2-C3-C5-O6 156°; C3-C5-O6-H13 -83°; hydrogen bond O4-H···O6 2.05 Å | 3.8 |
| 3 | N2-C3-O4-H10 -180°; N2-C3-C5-O6 -180°; C3-C5-O6-H13 -178°; hydrogen bond O4-H···O6 1.91 Å | 6.4 |
| 4 | N2-C3-O4-H10 3°; N2-C3-C5-O6 -131°; C3-C5-O6-H13 -54° | 13.8 |